Bond lengths and angles (calculated, isolated molecules, atoms numbered as in the SMILES, hydrogens last):

Br[C@H]1CCC[C@@H](C2CC2)O1:

bond: length (Å)
- Br1-C2: 2.021
- C2-C3: 1.514
- C3-C4: 1.520
- C4-C5: 1.523
- C5-C6: 1.523
- C6-C7: 1.503
- C7-C8: 1.496
- C8-C9: 1.504
- C6-O10: 1.446
- O10-C2: 1.368
- C9-C7: 1.505

angle: value (degrees)
- Br1-C2-C3: 108.2
- Br1-C2-O10: 112.4
- C3-C2-O10: 115.1
- C2-C3-C4: 111.1
- C3-C4-C5: 108.4
- C4-C5-C6: 111.1
- C5-C6-C7: 113.0
- C5-C6-O10: 111.4
- C7-C6-O10: 112.5
- C6-C7-C8: 118.4
- C6-C7-C9: 117.4
- C8-C7-C9: 60.1
- C7-C8-C9: 60.2
- C8-C9-C7: 59.6

CC(=O)N[C@H]1CNCc2cnc(OCOc3ccnnc3)nc21:

bond: length (Å)
- C1-C2: 1.508
- C2=O3: 1.220
- C2-N4: 1.361
- N4-C5: 1.441
- C5-C6: 1.533
- C6-N7: 1.453
- N7-C8: 1.453
- C8-C9: 1.511
- C9:C10: 1.392
- C10:N11: 1.329
- N11:C12: 1.329
- C12-O13: 1.357
- O13-C14: 1.405
- C14-O15: 1.415
- O15-C16: 1.360
- C16:C17: 1.375
- C17:C18: 1.394
- C18:N19: 1.329
- N19:N20: 1.334
- N20:C21: 1.326
- C12:N22: 1.321
- N22:C23: 1.341
- C23-C5: 1.511
- C23:C9: 1.391
- C21:C16: 1.397

angle: value (degrees)
- C1-C2-O3: 122.3
- C1-C2-N4: 115.2
- O3-C2-N4: 122.6
- C2-N4-C5: 120.5
- N4-C5-C6: 111.6
- N4-C5-C23: 112.9
- C6-C5-C23: 110.7
- C5-C6-N7: 113.3
- C6-N7-C8: 111.0
- N7-C8-C9: 114.1
- C8-C9-C10: 122.3
- C8-C9-C23: 121.9
- C10-C9-C23: 115.7
- C9-C10-N11: 123.8

CC(=O)[C@]12CC[C@H]1OC[C@@H](S)C[C@H]2C:

bond: length (Å)
- C1-C2: 1.511
- C2=O3: 1.212
- C2-C4: 1.516
- C4-C5: 1.545
- C5-C6: 1.546
- C6-C7: 1.543
- C7-O8: 1.406
- O8-C9: 1.414
- C9-C10: 1.523
- C10-S11: 1.821
- C10-C12: 1.526
- C12-C13: 1.534
- C13-C14: 1.528
- C7-C4: 1.566
- C13-C4: 1.533

angle: value (degrees)
- C1-C2-O3: 121.2
- C1-C2-C4: 116.4
- O3-C2-C4: 122.3
- C2-C4-C5: 114.8
- C2-C4-C7: 110.2
- C2-C4-C13: 109.8
- C5-C4-C7: 88.0
- C5-C4-C13: 116.2
- C7-C4-C13: 116.4
- C4-C5-C6: 90.4
- C5-C6-C7: 88.8
- C6-C7-O8: 123.0
- C6-C7-C4: 89.8
- O8-C7-C4: 120.3

CC(=O)[C@]12CC[C@H]1OC[C@@H](S)C[C@@H]2C:

bond: length (Å)
- C1-C2: 1.510
- C2=O3: 1.215
- C2-C4: 1.514
- C4-C5: 1.557
- C5-C6: 1.543
- C6-C7: 1.528
- C7-O8: 1.400
- O8-C9: 1.420
- C9-C10: 1.521
- C10-S11: 1.824
- C10-C12: 1.528
- C12-C13: 1.533
- C13-C14: 1.528
- C7-C4: 1.564
- C13-C4: 1.544

angle: value (degrees)
- C1-C2-O3: 120.4
- C1-C2-C4: 118.8
- O3-C2-C4: 120.8
- C2-C4-C5: 115.5
- C2-C4-C7: 113.8
- C2-C4-C13: 111.3
- C5-C4-C7: 87.8
- C5-C4-C13: 113.2
- C7-C4-C13: 113.5
- C4-C5-C6: 89.4
- C5-C6-C7: 89.6
- C6-C7-O8: 112.3
- C6-C7-C4: 89.7
- O8-C7-C4: 119.7

CC(=O)[C@]12CC[C@@H]1OC[C@H](S)C[C@H]2C:

bond: length (Å)
- C1-C2: 1.510
- C2=O3: 1.214
- C2-C4: 1.530
- C4-C5: 1.570
- C5-C6: 1.549
- C6-C7: 1.528
- C7-O8: 1.399
- O8-C9: 1.426
- C9-C10: 1.538
- C10-S11: 1.825
- C10-C12: 1.538
- C12-C13: 1.541
- C13-C14: 1.526
- C7-C4: 1.549
- C13-C4: 1.529

angle: value (degrees)
- C1-C2-O3: 119.5
- C1-C2-C4: 120.4
- O3-C2-C4: 120.1
- C2-C4-C5: 108.2
- C2-C4-C7: 116.1
- C2-C4-C13: 110.2
- C5-C4-C7: 85.6
- C5-C4-C13: 121.5
- C7-C4-C13: 113.7
- C4-C5-C6: 89.8
- C5-C6-C7: 87.1
- C6-C7-O8: 118.8
- C6-C7-C4: 91.4
- O8-C7-C4: 120.5

CCCOC(=O)[C@H](O)C=O:

bond: length (Å)
- C1-C2: 1.522
- C2-C3: 1.508
- C3-O4: 1.447
- O4-C5: 1.320
- C5=O6: 1.208
- C5-C7: 1.520
- C7-O8: 1.396
- C7-C9: 1.529
- C9=O10: 1.201

angle: value (degrees)
- C1-C2-C3: 112.7
- C2-C3-O4: 107.1
- C3-O4-C5: 115.8
- O4-C5-O6: 126.0
- O4-C5-C7: 112.5
- O6-C5-C7: 121.5
- C5-C7-O8: 109.8
- C5-C7-C9: 109.3
- O8-C7-C9: 109.9
- C7-C9-O10: 123.9